# Computed conformers of C[S@@](=O)\C=C/C=C/C=C/c1ccc([N+](=O)[O-])cc1 (gas phase, atoms numbered as in the SMILES, hydrogens last, ±0.1 kcal/mol)

| conformer | shape | energy above the lowest (kcal/mol) |
| --- | --- | --- |
| 1 | C1-S2-C4-C5 -122°; C4-C5-C6-C7 179°; C6-C7-C8-C9 -179°; C8-C9-C10-C11 -173°; C12-C13-N14-O15 0° | 0.00 |
| 2 | C1-S2-C4-C5 119°; C4-C5-C6-C7 -178°; C6-C7-C8-C9 -180°; C8-C9-C10-C11 179°; C12-C13-N14-O15 180° | 0.61 |
| 3 | C1-S2-C4-C5 118°; C4-C5-C6-C7 -177°; C6-C7-C8-C9 -179°; C8-C9-C10-C11 8°; C12-C13-N14-O15 0° | 0.63 |
| 4 | C1-S2-C4-C5 116°; C4-C5-C6-C7 -178°; C6-C7-C8-C9 -179°; C8-C9-C10-C11 -170°; C12-C13-N14-O15 2° | 0.65 |